Calculated torsional energies of CC[C@@H](F)[C@@H]1CO1 (gas phase, the rest relaxed at each angle, atoms numbered as in the SMILES, hydrogens last, machine-learned potential, ±0.1 kcal/mol):

C1-C2-C3-F4 angle (degrees)	torsional energy (kcal/mol)
-165	1.1
-150	2.6
-135	4.2
-120	4.6
-105	3.7
-90	2.2
-75	1.0
-60	0.6
-45	1.2
-30	2.5
-15	4.0
0	4.7
15	4.0
30	2.4
45	0.8
60	0.0
75	0.4
90	1.6
105	2.9
120	3.4
135	2.8
150	1.6
165	0.7
180	0.4